# Calculated enthalpies of isomers (isolated molecules, 298.15 K)

## C12H12N2 (±1 kJ/mol)

| isomer | relative enthalpy (kJ/mol) |
| --- | --- |
| N#Cc1ccc(C/N=C\C2CC2)cc1 | 13.8 |
| N#Cc1ccc(C/N=C/C2CC2)cc1 | 0.0 |

## C14H22N4O3 (±1.3 kJ/mol)

| isomer | relative enthalpy (kJ/mol) |
| --- | --- |
| O=C(NC1([C@@H](O)[C@@H]2CCCCO2)CCCC1)n1nccn1 | 0.0 |
| O=C(NC1([C@@H](O)[C@H]2CCCCO2)CCCC1)n1nccn1 | 11.5 |

## C9H20N2O3S (±3 kJ/mol)

| isomer | relative enthalpy (kJ/mol) |
| --- | --- |
| CC(C)(C)[C@@H]1CNCO[C@H](S(N)(=O)=O)C1 | 0.0 |
| CN(C)[C@@H]1C[C@H](CO)N[C@H](S(C)(=O)=O)C1 | 43.5 |
| CO[C@@H]1CCN[C@](N(C)C)(S(C)(=O)=O)C1 | 82.0 |

## C6H6F2N4O (±2 kJ/mol)

| isomer | relative enthalpy (kJ/mol) |
| --- | --- |
| NC(=O)c1nncc(CC(F)F)n1 | 0.0 |
| O=C(CC(F)F)Nc1cnnnc1 | 101.7 |

## C12H11BrClN5 (±1.2 kJ/mol)

| isomer | relative enthalpy (kJ/mol) |
| --- | --- |
| Clc1ncc(/C=C\c2cnccn2)cc1NNCBr | 11.9 |
| Clc1ncc(/C=C/c2cnccn2)cc1NNCBr | 0.0 |

## C4H8BNO4 (±1.9 kJ/mol)

| isomer | relative enthalpy (kJ/mol) |
| --- | --- |
| N[C@@H]1COC(=O)[C@H]1B(O)O | 0.0 |
| NC(=O)/C=C/OCB(O)O | 71.6 |
| CC(=O)NCC(=O)B(O)O | 22.8 |
| NCC(=O)C(=O)CB(O)O | 71.4 |
| O=CCN(C=O)CB(O)O | 65.9 |